**Electron affinities of radicals (computed, gas phase, 298.15 K, ±2 kJ/mol)**

radical: anion | electron affinity (kJ/mol)
CNC1C[N]CCCN1: CNC1C[N-]CCCN1 | 91.8
CNC1CNCCC[N]1: CNC1CNCCC[N-]1 | 105.6
C[N]C1CNCCCN1: C[N-]C1CNCCCN1 | 105.7
C[N]C1CNCOC1N: C[N-]C1CNCOC1N | 119.0
CNC1C[N]COC1N: CNC1C[N-]COC1N | 131.3
CNC1CNCOC1[NH]: CNC1CNCOC1[NH-] | 152.5